Deprotonation enthalpies, calculated (gas phase, 298.15 K, ±0.5 kcal/mol):

CC(=O)OC(C)(C)CO:

ion formed: atom, deprotonation enthalpy (kcal/mol)
[CH2-]C(=O)OC(C)(C)CO: C, 361.7
CC(=O)OC(C)(C)C[O-]: O, 369.5

COCC(O)CC(=O)O:

COCC(O)CC(=O)[O-]: O, 335.7
COCC(O)[CH-]C(=O)O: C, 358.8

C#CC1=CC(OC)C1:

[C-]#CC1=CC(OC)C1: C, 368.3

C1CC(C2CN=NN2)C1:

C1CC(C2CN=N[N-]2)C1: N, 357.5

NCC(N)CF:

[NH-]C(CN)CF: N, 383.2
[NH-]CC(N)CF: N, 386.3

OCC=Cc1cccs1:

[O-]CC=Cc1cccs1: O, 367.9

Nc1cc(C=O)[nH]n1:

Nc1cc(C=O)[n-]n1: N, 340.7
[NH-]c1cc(C=O)[nH]n1: N, 363.9

Cc1cnc[nH]1:

Cc1cnc[n-]1: N, 350.3

CC(=O)CC(C)C(N)=O:

CC(=O)[CH-]C(C)C(N)=O: C, 349.8
[CH2-]C(=O)CC(C)C(N)=O: C, 352.0
CC(=O)CC(C)C([NH-])=O: N, 355.9
CC(=O)C[C-](C)C(N)=O: C, 366.6

CP(C)CC(=O)N=[N+]=[N-]:

CP(C)[CH-]C(=O)N=[N+]=[N-]: C, 345.8